**Reaction energies (calculated, gas phase, 298.15 K, ±3 kJ/mol)**

reaction	type	ΔH (kJ/mol)
CC(=O)n1ncnn1 + ClCl (chlorine) -> O=C(CCl)n1ncnn1 + Cl (hydrogen chloride)	chlorination of a saturated carbon	-90
CC(=O)n1ncnn1 + [H][H] (hydrogen) -> CC(O)n1ncnn1	hydrogenation of the C=O bond	-64
CC(=O)n1ncnn1 + C#N (hydrogen cyanide) -> CC(O)(C#N)n1ncnn1	addition of hydrogen cyanide to the carbonyl group	-20
CC(=O)n1ncnn1 + CO (methanol) -> COC(C)(O)n1ncnn1	addition of methanol to the carbonyl group	-40
CC(=O)n1nnnc1C + NO (hydroxylamine) -> CC(=NO)n1nnnc1C + O (water)	oxime formation	-15
CC(=O)n1nnnc1C + ClCl (chlorine) -> CC(=O)n1nnnc1CCl + Cl (hydrogen chloride)	chlorination of a saturated carbon	-95
CC(=O)n1nnnc1C + CN (methylamine) -> CN=C(C)n1nnnc1C + O (water)	imine formation with methylamine	8
CC(=O)n1nnnc1C + [H][H] (hydrogen) -> Cc1nnnn1C(C)O	hydrogenation of the C=O bond	-46
CC(C)(C)C(N)C1CO1 + O (water) -> CC(C)(C)C(N)C(O)CO	opening of the epoxide with water	-91
CC(C)(C)C(N)C1CO1 + ClCl (chlorine) -> CC(C)(C)C(N)C1(Cl)CO1 + Cl (hydrogen chloride)	chlorination of a saturated carbon	-129
CC(C)(C)C(N)C1CO1 + ClCl (chlorine) -> CC(C)(C)C(N)(Cl)C1CO1 + Cl (hydrogen chloride)	chlorination of a saturated carbon	-147
CC(C)(C)C(N)C1CO1 + C (methane) -> CC(C)C (isobutane) + CC(N)C1CO1	exchange of groups with methane	14
CC(C)(C)C1(C)CC1 + [H][H] (hydrogen) -> CCC(C)C(C)(C)C	opening of the three-membered ring with hydrogen	-141
CC(C)(C)C1(C)CC1 + C (methane) -> CC (ethane) + CC(C)C1(C)CC1	exchange of groups with methane	11
CC(C)(C)C1(C)CC1 + [H][H] (hydrogen) -> CC(C)(C)C(C)(C)C	opening of the three-membered ring with hydrogen	-146
CC(C)(C)C1(C)CC1 + ClCl (chlorine) -> CC(C)(CCl)C1(C)CC1 + Cl (hydrogen chloride)	chlorination of a saturated carbon	-122
CC(C)(C)C1CCCN1 + ClCl (chlorine) -> CC(C)(C)C1CCC(Cl)N1 + Cl (hydrogen chloride)	chlorination of a saturated carbon	-159
CC(C)(C)C1CCCN1 + ClCl (chlorine) -> CC(C)(C)C1NCCC1Cl + Cl (hydrogen chloride)	chlorination of a saturated carbon	-131
CC(C)(C)C1CCCN1 + C (methane) -> CC (ethane) + CC(C)C1CCCN1	exchange of groups with methane	19
CC(C)(C)C1CNCO1 + ClCl (chlorine) -> CC(C)(C)C1CNC(Cl)O1 + Cl (hydrogen chloride)	chlorination of a saturated carbon	-143
CC(C)(C)C1CNCO1 + C (methane) -> CC (ethane) + CC(C)C1CNCO1	exchange of groups with methane	21
CC(C)(C)C1CNCO1 + C (methane) -> CC(C)C (isobutane) + CC1CNCO1	exchange of groups with methane	21
CC(C)(C)C1CNCO1 + ClCl (chlorine) -> CC(C)(C)C1OCNC1Cl + Cl (hydrogen chloride)	chlorination of a saturated carbon	-135
CC(C)(C)C1CNCS1 + ClCl (chlorine) -> CC(C)(C)C1CNC(Cl)S1 + Cl (hydrogen chloride)	chlorination of a saturated carbon	-134
CC(C)(C)C1CNCS1 + C (methane) -> CC (ethane) + CC(C)C1CNCS1	exchange of groups with methane	18
CC(C)(C)C1CNCS1 + ClCl (chlorine) -> CC(C)(C)C1(Cl)CNCS1 + Cl (hydrogen chloride)	chlorination of a saturated carbon	-127
CC(C)(C)C1CNCS1 + OO (hydrogen peroxide) -> CC(C)(C)C1CNCS1=O + O (water)	oxidation of the sulfur atom with hydrogen peroxide	-215
CC(C)(C)NNC1CS1 + OO (hydrogen peroxide) -> CC(C)(C)NNC1CS1=O + O (water)	oxidation of the sulfur atom with hydrogen peroxide	-216
CC(C)(C)NNC1CS1 + ClCl (chlorine) -> CC(C)(C)NNC1SC1Cl + Cl (hydrogen chloride)	chlorination of a saturated carbon	-110
CC(C)(C)NNC1CS1 + ClCl (chlorine) -> CC(C)(CCl)NNC1CS1 + Cl (hydrogen chloride)	chlorination of a saturated carbon	-120
CC(C)(C)NNC1CS1 + C (methane) -> CC (ethane) + CC(C)NNC1CS1	exchange of groups with methane	21
CC(C)(C)c1ccns1 + C (methane) -> CC (ethane) + CC(C)c1ccns1	exchange of groups with methane	21
CC(C)(C)c1ccns1 + ClCl (chlorine) -> CC(C)(C)c1cc(Cl)ns1 + Cl (hydrogen chloride)	chlorination of the aromatic ring	-123
CC(C)(C)c1ccns1 + O[N+](=O)[O-] (nitric acid) -> CC(C)(C)c1cc([N+](=O)[O-])ns1 + O (water)	nitration of the aromatic ring with nitric acid	-112
CC(C)(C)c1ccns1 + ClCl (chlorine) -> CC(C)(C)c1sncc1Cl + Cl (hydrogen chloride)	chlorination of the aromatic ring	-113
CC(C)(C)c1ccsn1 + C (methane) -> CC (ethane) + CC(C)c1ccsn1	exchange of groups with methane	20
CC(C)(C)c1ccsn1 + ClCl (chlorine) -> CC(C)(CCl)c1ccsn1 + Cl (hydrogen chloride)	chlorination of a saturated carbon	-121
CC(C)(C)c1ccsn1 + O[N+](=O)[O-] (nitric acid) -> CC(C)(C)c1cc([N+](=O)[O-])sn1 + O (water)	nitration of the aromatic ring with nitric acid	-100
CC(C)(C)c1cnns1 + ClCl (chlorine) -> CC(C)(C)c1snnc1Cl + Cl (hydrogen chloride)	chlorination of the aromatic ring	-109
CC(C)(C)c1cnns1 + C (methane) -> CC(C)C (isobutane) + Cc1cnns1	exchange of groups with methane	20
CC(C)(C)c1cnns1 + O[N+](=O)[O-] (nitric acid) -> CC(C)(C)c1snnc1[N+](=O)[O-] + O (water)	nitration of the aromatic ring with nitric acid	-88
CC(C)(C)c1cnns1 + ClCl (chlorine) -> CC(C)(CCl)c1cnns1 + Cl (hydrogen chloride)	chlorination of a saturated carbon	-115
CC(C)(C)c1ncsn1 + ClCl (chlorine) -> CC(C)(CCl)c1ncsn1 + Cl (hydrogen chloride)	chlorination of a saturated carbon	-120
CC(C)(C)c1ncsn1 + O[N+](=O)[O-] (nitric acid) -> CC(C)(C)c1nsc([N+](=O)[O-])n1 + O (water)	nitration of the aromatic ring with nitric acid	-90
CC(C)(C)c1ncsn1 + ClCl (chlorine) -> CC(C)(C)c1nsc(Cl)n1 + Cl (hydrogen chloride)	chlorination of the aromatic ring	-112